Calculated bond lengths and angles (isolated molecules, atoms numbered as in the SMILES, hydrogens last)

CN[C@H]1S[C@H]1/C=C(\C)N(C(C)=O)[C@H](O)OC

| bond | length (Å) |
| --- | --- |
| C1-N2 | 1.456 |
| N2-C3 | 1.423 |
| C3-S4 | 1.817 |
| S4-C5 | 1.843 |
| C5-C6 | 1.469 |
| C6=C7 | 1.339 |
| C7-C8 | 1.497 |
| C7-N9 | 1.429 |
| N9-C10 | 1.368 |
| C10-C11 | 1.507 |
| C10=O12 | 1.226 |
| N9-C13 | 1.457 |
| C13-O14 | 1.376 |
| C13-O15 | 1.402 |
| O15-C16 | 1.418 |
| C5-C3 | 1.484 |

| angle | value (degrees) |
| --- | --- |
| C1-N2-C3 | 112.6 |
| N2-C3-S4 | 116.9 |
| N2-C3-C5 | 118.5 |
| S4-C3-C5 | 67.0 |
| C3-S4-C5 | 47.8 |
| S4-C5-C6 | 115.7 |
| S4-C5-C3 | 65.2 |
| C6-C5-C3 | 119.7 |
| C5-C6-C7 | 125.4 |
| C6-C7-C8 | 127.0 |
| C6-C7-N9 | 118.0 |
| C8-C7-N9 | 115.0 |
| C7-N9-C10 | 123.1 |
| C7-N9-C13 | 117.1 |

CN[C@H]1S[C@@H]1/C=C(/C)N(C(C)=O)[C@H](O)OC

| bond | length (Å) |
| --- | --- |
| C1-N2 | 1.456 |
| N2-C3 | 1.405 |
| C3-S4 | 1.866 |
| S4-C5 | 1.836 |
| C5-C6 | 1.473 |
| C6=C7 | 1.337 |
| C7-C8 | 1.496 |
| C7-N9 | 1.432 |
| N9-C10 | 1.368 |
| C10-C11 | 1.506 |
| C10=O12 | 1.227 |
| N9-C13 | 1.458 |
| C13-O14 | 1.374 |
| C13-O15 | 1.402 |
| O15-C16 | 1.419 |
| C5-C3 | 1.472 |

| angle | value (degrees) |
| --- | --- |
| C1-N2-C3 | 113.6 |
| N2-C3-S4 | 121.2 |
| N2-C3-C5 | 119.8 |
| S4-C3-C5 | 65.5 |
| C3-S4-C5 | 46.8 |
| S4-C5-C6 | 117.2 |
| S4-C5-C3 | 67.7 |
| C6-C5-C3 | 119.7 |
| C5-C6-C7 | 124.4 |
| C6-C7-C8 | 124.0 |
| C6-C7-N9 | 120.8 |
| C8-C7-N9 | 115.2 |
| C7-N9-C10 | 123.1 |
| C7-N9-C13 | 116.0 |

CN[C@H]1SC[C@H](CC(N)=O)[C@]1(C(=O)Nc1nnc[nH]1)C(=O)OC

| bond | length (Å) |
| --- | --- |
| C1-N2 | 1.462 |
| N2-C3 | 1.451 |
| C3-S4 | 1.836 |
| S4-C5 | 1.828 |
| C5-C6 | 1.532 |
| C6-C7 | 1.521 |
| C7-C8 | 1.518 |
| C8-N9 | 1.359 |
| C8=O10 | 1.217 |
| C6-C11 | 1.545 |
| C11-C12 | 1.534 |
| C12=O13 | 1.228 |
| C12-N14 | 1.348 |
| N14-C15 | 1.382 |
| C15:N16 | 1.305 |
| N16:N17 | 1.386 |
| N17:C18 | 1.304 |
| C18:N19 | 1.365 |
| C11-C20 | 1.534 |
| C20=O21 | 1.203 |
| C20-O22 | 1.333 |
| O22-C23 | 1.436 |
| C11-C3 | 1.546 |
| N19:C15 | 1.354 |

| angle | value (degrees) |
| --- | --- |
| C1-N2-C3 | 112.1 |
| N2-C3-S4 | 113.9 |
| N2-C3-C11 | 114.3 |
| S4-C3-C11 | 102.8 |
| C3-S4-C5 | 93.5 |
| S4-C5-C6 | 107.4 |
| C5-C6-C7 | 112.8 |
| C5-C6-C11 | 106.8 |
| C7-C6-C11 | 117.6 |
| C6-C7-C8 | 110.8 |
| C7-C8-N9 | 114.5 |
| C7-C8-O10 | 123.3 |
| N9-C8-O10 | 122.2 |
| C6-C11-C12 | 110.5 |

CN[C@H]1SC[C@H](CC(N)=O)[C@@]1(C(=O)Nc1nnc[nH]1)C(=O)OC

| bond | length (Å) |
| --- | --- |
| C1-N2 | 1.460 |
| N2-C3 | 1.438 |
| C3-S4 | 1.843 |
| S4-C5 | 1.829 |
| C5-C6 | 1.535 |
| C6-C7 | 1.524 |
| C7-C8 | 1.520 |
| C8-N9 | 1.361 |
| C8=O10 | 1.214 |
| C6-C11 | 1.539 |
| C11-C12 | 1.534 |
| C12=O13 | 1.224 |
| C12-N14 | 1.353 |
| N14-C15 | 1.382 |
| C15:N16 | 1.305 |
| N16:N17 | 1.386 |
| N17:C18 | 1.304 |
| C18:N19 | 1.365 |
| C11-C20 | 1.537 |
| C20=O21 | 1.199 |
| C20-O22 | 1.343 |
| O22-C23 | 1.437 |
| C11-C3 | 1.545 |
| N19:C15 | 1.354 |

| angle | value (degrees) |
| --- | --- |
| C1-N2-C3 | 112.8 |
| N2-C3-S4 | 115.0 |
| N2-C3-C11 | 116.6 |
| S4-C3-C11 | 104.1 |
| C3-S4-C5 | 93.8 |
| S4-C5-C6 | 107.2 |
| C5-C6-C7 | 110.9 |
| C5-C6-C11 | 106.1 |
| C7-C6-C11 | 112.5 |
| C6-C7-C8 | 111.3 |
| C7-C8-N9 | 114.4 |
| C7-C8-O10 | 123.3 |
| N9-C8-O10 | 122.3 |
| C6-C11-C12 | 111.8 |

CN[C@H]1SC[C@@H](CC(N)=O)[C@]1(C(=O)Nc1nnc[nH]1)C(=O)OC

| bond | length (Å) |
| --- | --- |
| C1-N2 | 1.462 |
| N2-C3 | 1.451 |
| C3-S4 | 1.839 |
| S4-C5 | 1.827 |
| C5-C6 | 1.527 |
| C6-C7 | 1.541 |
| C7-C8 | 1.516 |
| C8-N9 | 1.361 |
| C8=O10 | 1.215 |
| C6-C11 | 1.537 |
| C11-C12 | 1.536 |
| C12=O13 | 1.230 |
| C12-N14 | 1.345 |
| N14-C15 | 1.384 |
| C15:N16 | 1.305 |
| N16:N17 | 1.385 |
| N17:C18 | 1.304 |
| C18:N19 | 1.365 |
| C11-C20 | 1.537 |
| C20=O21 | 1.200 |
| C20-O22 | 1.338 |
| O22-C23 | 1.436 |
| C11-C3 | 1.548 |
| N19:C15 | 1.354 |

| angle | value (degrees) |
| --- | --- |
| C1-N2-C3 | 112.1 |
| N2-C3-S4 | 114.4 |
| N2-C3-C11 | 114.9 |
| S4-C3-C11 | 104.0 |
| C3-S4-C5 | 95.5 |
| S4-C5-C6 | 107.3 |
| C5-C6-C7 | 112.1 |
| C5-C6-C11 | 106.7 |
| C7-C6-C11 | 112.7 |
| C6-C7-C8 | 110.1 |
| C7-C8-N9 | 113.7 |
| C7-C8-O10 | 123.0 |
| N9-C8-O10 | 123.3 |
| C6-C11-C12 | 109.0 |

CN[C@H]1SC[C@@H]1N(O)CCO

| bond | length (Å) |
| --- | --- |
| C1-N2 | 1.456 |
| N2-C3 | 1.419 |
| C3-S4 | 1.884 |
| S4-C5 | 1.833 |
| C5-C6 | 1.529 |
| C6-N7 | 1.449 |
| N7-O8 | 1.445 |
| N7-C9 | 1.462 |
| C9-C10 | 1.511 |
| C10-O11 | 1.428 |
| C6-C3 | 1.536 |

| angle | value (degrees) |
| --- | --- |
| C1-N2-C3 | 112.8 |
| N2-C3-S4 | 119.2 |
| N2-C3-C6 | 116.2 |
| S4-C3-C6 | 89.6 |
| C3-S4-C5 | 76.2 |
| S4-C5-C6 | 91.7 |
| C5-C6-N7 | 115.2 |
| C5-C6-C3 | 96.9 |
| N7-C6-C3 | 119.4 |
| C6-N7-O8 | 104.9 |
| C6-N7-C9 | 112.5 |
| O8-N7-C9 | 107.2 |
| N7-C9-C10 | 110.5 |
| C9-C10-O11 | 108.9 |